Proton affinities, computed (gas phase, 298.15 K, machine-learned potential, ±0.02 eV):

**C=CC(F)OC(=O)CC1CO1**

ion formed,atom,proton affinity (eV)
C=CC(F)OC(=[OH+])CC1CO1,O,8.861

**COC(=S)CC#N**

ion formed,atom,proton affinity (eV)
COC(=[SH+])CC#N,S,8.401
COC(=S)CC#[NH+],N,8.145
C[OH+]C(=S)CC#N,O,7.309

**CC(=O)OC=CO[Si](C)(C)C**

ion formed,atom,proton affinity (eV)
CC(=[OH+])OC=CO[Si](C)(C)C,O,9.090
CC(=O)[OH+]C=CO[Si](C)(C)C,O,8.118

**COC(=O)C(O)C(=O)CNC(C)=O**

ion formed,atom,proton affinity (eV)
COC(=O)C(O)C(=O)CNC(C)=[OH+],O,9.366
COC(=[OH+])C(O)C(=O)CNC(C)=O,O,9.184